Geometry and vibrations of CS/C=C(\CN)[C@H]1CC[C@H]2CCCCCC(C=O)(C=O)[C@@H]21, C17H27NO2S, computed (gas phase, Å, at the energy minimum)

Vibrational wavenumbers, cm⁻¹: 29, 33, 51, 63, 77, 89, 95, 115, 119, 123, 150, 159, 177, 200, 224, 227, 230, 248, 262, 273, 291, 304, 312, 322, 343, 367, 397, 409, 444, 467, 501, 529, 564, 587, 630, 657, 659, 740, 757, 774, 790, 816, 842, 845, 854, 861, 873, 902, 931, 941, 953, 957, 966, 975, 988, 994, 997, 1001, 1027, 1054, 1067, 1073, 1079, 1105, 1118, 1122, 1141, 1152, 1163, 1181, 1195, 1204, 1207, 1226, 1239, 1272, 1292, 1298, 1305, 1318, 1329, 1329, 1336, 1339, 1350, 1354, 1358, 1370, 1376, 1389, 1397, 1399, 1405, 1412, 1418, 1427, 1434, 1477, 1483, 1488, 1491, 1491, 1495, 1504, 1506, 1508, 1517, 1655, 1665, 1756, 1782, 2927, 2934, 3002, 3014, 3017, 3018, 3020, 3021, 3032, 3046, 3047, 3050, 3050, 3058, 3063, 3069, 3071, 3076, 3096, 3098, 3112, 3129, 3135, 3139, 3150, 3501, 3590
Zero-point energy: 263.1 kcal/mol
Entropy at 298.15 K (vibrations below 60 cm^-1 counted as 60): 650.4 J/(mol K)
Rotational constants (GHz): 0.387, 0.207, 0.193

48
C17H27NO2S
C -0.944 -4.918 -0.534
S -0.578 -4.117 1.038
C 0.015 -2.582 0.430
C 0.852 -1.758 1.075
C 1.474 -2.113 2.395
N 2.934 -2.057 2.276
C 1.251 -0.422 0.491
C 2.183 -0.509 -0.720
C 2.191 0.925 -1.235
C 0.727 1.391 -1.114
C 0.005 1.299 -2.461
C -1.512 1.447 -2.425
C -2.061 2.757 -1.866
C -1.802 3.066 -0.384
C -1.999 1.884 0.579
C -0.713 1.162 1.066
C -1.219 0.107 2.037
O -0.897 0.038 3.199
C 0.081 2.175 1.872
O 1.216 2.515 1.648
C 0.096 0.461 -0.040
H -1.650 -4.324 -1.111
H -1.397 -5.878 -0.301
H -0.035 -5.080 -1.109
H -0.406 -2.299 -0.531
H 1.101 -3.082 2.739
H 1.171 -1.367 3.132
H 3.264 -2.851 1.744
H 3.362 -2.115 3.190
H 1.787 0.128 1.267
H 1.750 -1.187 -1.462
H 3.167 -0.886 -0.448
H 2.563 1.017 -2.256
H 2.823 1.533 -0.588
H 0.719 2.422 -0.777
H 0.242 0.329 -2.912
H 0.425 2.058 -3.128
H -1.950 0.611 -1.874
H -1.886 1.342 -3.446
H -1.681 3.590 -2.463
H -3.143 2.745 -2.019
H -2.498 3.856 -0.096
H -0.810 3.492 -0.248
H -2.661 1.137 0.133
H -2.514 2.242 1.474
H -1.948 -0.604 1.606
H -0.488 2.627 2.705
H -0.607 -0.207 -0.548